Enthalpies of homolysis (computed, gas phase, 298.15 K, machine-learned potential, ±0.5 kcal/mol)

CSC1CCCC1C(F)(F)F:

| bond | radicals formed | enthalpy of homolysis (kcal/mol) |
| --- | --- | --- |
| C-F | CSC1CCCC1[C](F)F + [F] | 127.5 |
| C-H | CSC1CC[CH]C1C(F)(F)F + [H] | 99.1 |
| C-C | CSC1[CH]CCC1 + F[C](F)F | 98.1 |
| C-H | CSC1C[CH]CC1C(F)(F)F + [H] | 97.8 |
| C-H | CSC1[CH]CCC1C(F)(F)F + [H] | 97.7 |
| C-H | CSC1CCC[C]1C(F)(F)F + [H] | 97.0 |
| C-H | [CH2]SC1CCCC1C(F)(F)F + [H] | 94.1 |
| C-H | CS[C]1CCCC1C(F)(F)F + [H] | 91.5 |
| C-S | [CH3] + FC(F)(F)C1CCCC1[S] | 74.6 |
| C-S | C[S] + FC(F)(F)C1[CH]CCC1 | 70.4 |

CSC1CCCC1C(N)=O:

| bond | radicals formed | enthalpy of homolysis (kcal/mol) |
| --- | --- | --- |
| N-H | CSC1CCCC1C([NH])=O + [H] | 113.7 |
| C-N | CSC1CCCC1[C]=O + [NH2] | 99.8 |
| C-H | CSC1C[CH]CC1C(N)=O + [H] | 99.4 |
| C-H | CSC1CC[CH]C1C(N)=O + [H] | 98.1 |
| C-H | CSC1[CH]CCC1C(N)=O + [H] | 97.0 |
| C-H | [CH2]SC1CCCC1C(N)=O + [H] | 94.1 |
| C-H | CS[C]1CCCC1C(N)=O + [H] | 90.4 |
| C-H | CSC1CCC[C]1C(N)=O + [H] | 89.7 |
| C-C | CSC1[CH]CCC1 + N[C]=O | 85.7 |
| C-S | [CH3] + NC(=O)C1CCCC1[S] | 74.3 |
| C-S | C[S] + NC(=O)C1[CH]CCC1 | 72.1 |

CSC1CCCC1C1CC1:

| bond | radicals formed | enthalpy of homolysis (kcal/mol) |
| --- | --- | --- |
| C-H | CSC1CCCC1C1[CH]C1 + [H] | 108.8 |
| C-H | CSC1CCCC1[C]1CC1 + [H] | 106.2 |
| C-H | CSC1CC[CH]C1C1CC1 + [H] | 97.6 |
| C-H | CSC1C[CH]CC1C1CC1 + [H] | 97.0 |
| C-H | CSC1[CH]CCC1C1CC1 + [H] | 96.6 |
| C-C | CSC1[CH]CCC1 + [CH]1CC1 | 95.7 |
| C-H | [CH2]SC1CCCC1C1CC1 + [H] | 93.3 |
| C-H | CSC1CCC[C]1C1CC1 + [H] | 92.7 |
| C-H | CS[C]1CCCC1C1CC1 + [H] | 90.7 |
| C-S | [CH3] + [S]C1CCCC1C1CC1 | 73.8 |
| C-S | C[S] + [CH]1CCCC1C1CC1 | 70.8 |